# Conformers of CCc1cn[nH]c1N(CN(C)CN)C(=O)CNC, calculated (isolated molecules, atoms numbered as in the SMILES, hydrogens last, ±0.4 kJ/mol)

{"conformer": "1", "shape": "C1-C2-C3-C4 -124°; N6-C7-N8-C9 40°; C7-N8-C9-N10 -72°; N8-C9-N10-C11 171°; C9-N10-C12-N13 -60°; hydrogen bond N6-H···N10 2.19 Å; hydrogen bond N13-H···N17 2.23 Å", "relative_energy_kj_per_mol": 0.00}
{"conformer": "2", "shape": "C1-C2-C3-C4 -52°; N6-C7-N8-C9 56°; C7-N8-C9-N10 -74°; N8-C9-N10-C11 -77°; C9-N10-C12-N13 59°", "relative_energy_kj_per_mol": 3.05}
{"conformer": "3", "shape": "C1-C2-C3-C4 -123°; N6-C7-N8-C9 43°; C7-N8-C9-N10 -69°; N8-C9-N10-C11 166°; C9-N10-C12-N13 -63°; hydrogen bond N6-H···N10 2.19 Å", "relative_energy_kj_per_mol": 7.23}
{"conformer": "4", "shape": "C1-C2-C3-C4 -119°; N6-C7-N8-C9 -95°; C7-N8-C9-N10 74°; N8-C9-N10-C11 -158°; C9-N10-C12-N13 -168°", "relative_energy_kj_per_mol": 11.54}
{"conformer": "5", "shape": "C1-C2-C3-C4 -100°; N6-C7-N8-C9 -162°; C7-N8-C9-N10 66°; N8-C9-N10-C11 -172°; C9-N10-C12-N13 -168°; hydrogen bond N6-H···O15 1.94 Å", "relative_energy_kj_per_mol": 22.39}